## Calculated enthalpies of isomers (isolated molecules, 298.15 K)

### C12H11F3N2O (±3 kJ/mol)

isomer: relative enthalpy (kJ/mol)
CN(CC(F)(F)F)C(=O)Cc1ccc(C#N)cc1: 0
CC(=O)[C@@](N)(C#N)Cc1ccc(C(F)(F)F)cc1: 27

### C2H9NOSi (±1 kJ/mol)

NC[SiH2]CO: 0
NCOC[SiH3]: 36

### C6H15BrOSi (±1.7 kJ/mol)

C[Si](C)(C)CC[C@@H](O)Br: 0
C[Si](C)(C)C[C@@H](Br)CO: 6
COC[C@@H](Br)[Si](C)(C)C: 56

### C10H18ClN (±0.9 kJ/mol)

CC(C)[C@@H]1[C@@H](N)CC[C@@H]2C[C@@]21Cl: 0
CC(C)[C@@H]1[C@@H](N)CC[C@@H]2C[C@]21Cl: 116
CC(C)[C@@H]1[C@H](N)CC[C@@H]2C[C@]21Cl: 121
CC(C)[C@@H]1[C@H](N)CC[C@H]2C[C@@]21Cl: 130

### C13H22FN3SSi (±1.2 kJ/mol)

C=CC[Si](C)(C)C[C@@H](C)[C@@]1(F)Nc2nnsc2[C@H]1C: 0
C=CC[Si](C)(C)C[C@@H](C)[C@]1(F)Nc2nnsc2[C@H]1C: 5
C=CC[Si](C)(C)C[C@@H](C)[C@@]1(F)Nc2nnsc2[C@@H]1C: 5
C=CC[Si](C)(C)C[C@@H](C)[C@]1(F)Nc2nnsc2[C@@H]1C: 7

### C13H23BN2O3 (±1.2 kJ/mol)

O/N=C/[C@@H]1CCC[C@@H](/N=C/C2CCCC2)[C@H]1B(O)O: 0
O/N=C/[C@@H]1CCC[C@H](/N=C/C2CCCC2)[C@@H]1B(O)O: 5
O/N=C/[C@@H]1CCC[C@@H](/N=C\C2CCCC2)[C@H]1B(O)O: 10
O/N=C/[C@@H]1CCC[C@@H](/N=C/C2CCCC2)[C@@H]1B(O)O: 28

### C6H9N3O3S (±2 kJ/mol)

CC(=O)Nc1nc(S(C)(=O)=O)c[nH]1: 0
CC(=O)Nc1c[nH]c(S(C)(=O)=O)n1: 21
CC(=O)Nc1cc(S(C)(=O)=O)n[nH]1: 75
CC(=O)Nc1cc(S(C)(=O)=O)[nH]n1: 75
Cc1c(/C=C\N)noc1S(N)(=O)=O: 215

### C13H18N2O2 (±1.1 kJ/mol)

CCO[C@@H]1CCCc2cc(/C=N/O)ncc2C1: 0
CCO[C@@H]1CCCc2cc(/C=N\O)ncc2C1: 5